**Computed reaction enthalpies from bond strengths (gas phase, 298.15 K, bond dissociation enthalpies in kJ/mol, from a machine-learned potential, ±2 kJ/mol)**

O=C(S)Cc1ccco1 + methane (C) -> methanethiol (CS) + O=CCc1ccco1
Broken: S-C in O=C(S)Cc1ccco1 316, C-H in methane (C) 438
Formed: S-C in methanethiol (CS) 311, C-H in O=CCc1ccco1 377
ΔH = 754 - 688 = 66 kJ/mol

CC(C)c1csc(S)n1 + chloromethane (CCl) -> CSc1nc(C(C)C)cs1 + hydrogen chloride (Cl)
Broken: S-H in CC(C)c1csc(S)n1 329, C-Cl in chloromethane (CCl) 350
Formed: S-C in CSc1nc(C(C)C)cs1 281, H-Cl in hydrogen chloride (Cl) 431
ΔH = 679 - 712 = -33 kJ/mol

methyl isocyanide ([C-]#[N+]C) + hydrogen fluoride (F) -> [C-]#[N+]CF + hydrogen ([H][H])
Broken: C-H in methyl isocyanide ([C-]#[N+]C) 401, F-H in hydrogen fluoride (F) 570
Formed: C-F in [C-]#[N+]CF 436, H-H in hydrogen ([H][H]) 435
ΔH = 971 - 871 = 100 kJ/mol

NC(Br)C(=O)NCS + chlorine (ClCl) -> NC(Cl)(Br)C(=O)NCS + hydrogen chloride (Cl)
Broken: C-H in NC(Br)C(=O)NCS 359, Cl-Cl in chlorine (ClCl) 242
Formed: C-Cl in NC(Cl)(Br)C(=O)NCS 278, H-Cl in hydrogen chloride (Cl) 431
ΔH = 601 - 709 = -108 kJ/mol

C#CCN=CCF + ammonia (N) -> aminomethylacetylene (C#CCN) + N=CCF
Broken: C-N in C#CCN=CCF 261, N-H in ammonia (N) 449
Formed: C-N in aminomethylacetylene (C#CCN) 309, N-H in N=CCF 383
ΔH = 710 - 692 = 18 kJ/mol

ON=CCNC1CCC1 + hydrogen chloride (Cl) -> ON=CCNC1CCC1Cl + hydrogen ([H][H])
Broken: C-H in ON=CCNC1CCC1 423, Cl-H in hydrogen chloride (Cl) 431
Formed: C-Cl in ON=CCNC1CCC1Cl 368, H-H in hydrogen ([H][H]) 435
ΔH = 854 - 803 = 51 kJ/mol